Computed conformers (gas phase, atoms numbered as in the SMILES, hydrogens last, ±0.004 eV)

CS(=O)(=O)[C@H]1C[C@@H](Br)CO1:

conformer	shape	ΔE (eV)
1	C1-S2-C5-C6 -175°	0.000
2	C1-S2-C5-C6 -71°	0.138
3	C1-S2-C5-C6 -69°	0.143
4	C1-S2-C5-C6 -169°	0.150
5	C1-S2-C5-C6 62°	0.179

O=C[C@H]1CN1C(=O)O:

conformer	shape	ΔE (eV)
1	O1-C2-C3-C4 135°; C4-N5-C6-O7 -118°; N5-C6-O8-H13 176°	0.000
2	O1-C2-C3-C4 144°; C4-N5-C6-O7 -42°; N5-C6-O8-H13 176°	0.005
3	O1-C2-C3-C4 135°; C4-N5-C6-O7 -85°; N5-C6-O8-H13 5°	0.133
4	O1-C2-C3-C4 145°; C4-N5-C6-O7 -29°; N5-C6-O8-H13 5°	0.136
5	O1-C2-C3-C4 -26°; C4-N5-C6-O7 -37°; N5-C6-O8-H13 1°	0.196

CCCC(=O)Nc1nccnc1C[C@](O)(S)[Si](C)(C)C:

conformer	shape	ΔE (eV)
1	C1-C2-C3-C4 66°; C2-C3-C4-O5 45°; C3-C4-N6-C7 172°; C4-N6-C7-N8 -126°; N11-C12-C13-C14 -46°; hydrogen bond O15-H···N11 1.95 Å	0.000
2	C1-C2-C3-C4 178°; C2-C3-C4-O5 -15°; C3-C4-N6-C7 168°; C4-N6-C7-N8 -126°; N11-C12-C13-C14 -42°; hydrogen bond O15-H···N11 1.98 Å	0.065
3	C1-C2-C3-C4 65°; C2-C3-C4-O5 -84°; C3-C4-N6-C7 -7°; C4-N6-C7-N8 -23°; N11-C12-C13-C14 -100°; hydrogen bond N6-H···O15 1.92 Å	0.118
4	C1-C2-C3-C4 57°; C2-C3-C4-O5 -117°; C3-C4-N6-C7 -178°; C4-N6-C7-N8 -51°; N11-C12-C13-C14 -100°; hydrogen bond N6-H···O15 1.93 Å	0.167
5	C1-C2-C3-C4 66°; C2-C3-C4-O5 38°; C3-C4-N6-C7 179°; C4-N6-C7-N8 -42°; N11-C12-C13-C14 -104°; hydrogen bond N6-H···O15 1.91 Å	0.176

C=CCOC(=O)c1cc(C(=O)c2cscn2)ccc1/C=N/O:

conformer	shape	ΔE (eV)
1	C1-C2-C3-O4 124°; C2-C3-O4-C5 177°; C3-O4-C5-O6 -1°; O4-C5-C7-C8 -23°; C8-C9-C10-O11 159°	0.000
2	C1-C2-C3-O4 126°; C2-C3-O4-C5 178°; C3-O4-C5-O6 0°; O4-C5-C7-C8 -21°; C8-C9-C10-O11 -160°	0.003
3	C1-C2-C3-O4 -115°; C2-C3-O4-C5 -79°; C3-O4-C5-O6 -2°; O4-C5-C7-C8 -26°; C8-C9-C10-O11 -20°	0.008
4	C1-C2-C3-O4 0°; C2-C3-O4-C5 -178°; C3-O4-C5-O6 -2°; O4-C5-C7-C8 -22°; C8-C9-C10-O11 -20°	0.010
5	C1-C2-C3-O4 -125°; C2-C3-O4-C5 -178°; C3-O4-C5-O6 1°; O4-C5-C7-C8 22°; C8-C9-C10-O11 -18°	0.014

C=CCOC(=O)c1cc(C(=O)c2cscn2)ccc1/C=N\O:

conformer	shape	ΔE (eV)
1	C1-C2-C3-O4 -125°; C2-C3-O4-C5 -175°; C3-O4-C5-O6 -1°; O4-C5-C7-C8 -2°; C8-C9-C10-O11 -156°	0.000
2	C1-C2-C3-O4 -125°; C2-C3-O4-C5 -178°; C3-O4-C5-O6 -2°; O4-C5-C7-C8 -13°; C8-C9-C10-O11 -20°	0.007
3	C1-C2-C3-O4 -2°; C2-C3-O4-C5 179°; C3-O4-C5-O6 0°; O4-C5-C7-C8 166°; C8-C9-C10-O11 -156°	0.007
4	C1-C2-C3-O4 -124°; C2-C3-O4-C5 -175°; C3-O4-C5-O6 1°; O4-C5-C7-C8 15°; C8-C9-C10-O11 20°	0.010
5	C1-C2-C3-O4 124°; C2-C3-O4-C5 175°; C3-O4-C5-O6 0°; O4-C5-C7-C8 -7°; C8-C9-C10-O11 -21°	0.011

COC(=O)C[C@H](O)[C@H](O)c1cccs1:

conformer	shape	ΔE (eV)
1	C1-O2-C3-O4 2°; O2-C3-C5-C6 -166°; C3-C5-C6-O7 -58°; C5-C6-O7-H21 55°; C5-C6-C8-O9 64°; hydrogen bond O7-H···O4 1.97 Å; hydrogen bond O9-H···O7 2.18 Å	0.000
2	C1-O2-C3-O4 1°; O2-C3-C5-C6 -170°; C3-C5-C6-O7 -61°; C5-C6-O7-H21 62°; C5-C6-C8-O9 -54°; hydrogen bond O7-H···O4 2.07 Å	0.096
3	C1-O2-C3-O4 -1°; O2-C3-C5-C6 164°; C3-C5-C6-O7 61°; C5-C6-O7-H21 -55°; C5-C6-C8-O9 -50°; hydrogen bond O7-H···O4 2.05 Å	0.112
4	C1-O2-C3-O4 1°; O2-C3-C5-C6 137°; C3-C5-C6-O7 -69°; C5-C6-O7-H21 -180°; C5-C6-C8-O9 178°	0.128
5	C1-O2-C3-O4 -1°; O2-C3-C5-C6 -121°; C3-C5-C6-O7 53°; C5-C6-O7-H21 -175°; C5-C6-C8-O9 -63°	0.158